# Conformers (computed, isolated molecules, atoms numbered as in the SMILES, hydrogens last, machine-learned potential, ±0.4 kJ/mol)

## O=Cc1ccc(F)cn1

conformer,shape,relative energy (kJ/mol)
1,O1-C2-C3-C4 0°,0.0
2,O1-C2-C3-C4 180°,18.4

13
O=Cc1ccc(F)cn1 conformer 1, 0.0 kJ/mol
O -2.067 -2.343 -0.579
C -1.897 -1.176 -0.842
C -0.738 -0.386 -0.351
C 0.228 -0.970 0.466
C 1.289 -0.191 0.898
C 1.311 1.126 0.479
F 2.309 1.926 0.863
C 0.314 1.640 -0.336
N -0.704 0.890 -0.748
H -2.595 -0.605 -1.473
H 0.127 -2.009 0.742
H 2.073 -0.576 1.533
H 0.349 2.674 -0.652

13
O=Cc1ccc(F)cn1 conformer 2, 18.4 kJ/mol
O 1.451 -2.040 -2.124
C 1.206 -1.822 -0.966
C 0.442 -0.645 -0.463
C 0.229 -0.525 0.906
C -0.485 0.565 1.389
C -0.939 1.467 0.453
F -1.633 2.539 0.840
C -0.687 1.285 -0.904
N -0.006 0.243 -1.360
H 1.545 -2.510 -0.169
H 0.616 -1.276 1.581
H -0.685 0.714 2.439
H -1.054 2.007 -1.622

## c1nnncc1O[C@@H]1N[C@@H]1COC1CCC1

conformer,shape,relative energy (kJ/mol)
1,C5-C6-O7-C8 2°; C6-O7-C8-N9 -75°; N9-C10-C11-O12 -167°; C10-C11-O12-C13 78°; C11-O12-C13-C14 70°,0.0
2,C5-C6-O7-C8 3°; C6-O7-C8-N9 -76°; N9-C10-C11-O12 -161°; C10-C11-O12-C13 -180°; C11-O12-C13-C14 177°,1.2
3,C5-C6-O7-C8 176°; C6-O7-C8-N9 159°; N9-C10-C11-O12 -153°; C10-C11-O12-C13 180°; C11-O12-C13-C14 179°,3.9
4,C5-C6-O7-C8 9°; C6-O7-C8-N9 137°; N9-C10-C11-O12 -35°; C10-C11-O12-C13 -178°; C11-O12-C13-C14 173°,4.3
5,C5-C6-O7-C8 -179°; C6-O7-C8-N9 -71°; N9-C10-C11-O12 -4°; C10-C11-O12-C13 -168°; C11-O12-C13-C14 -72°; hydrogen bond N9-H···O12 2.10 Å,6.9

## O[C@@H]1C[C@@H]2CC[C@@]2(/C=N\c2c[nH]nn2)C1

conformer,shape,relative energy (kJ/mol)
1,H16-O1-C2-C3 178°; C6-C7-C8-N9 71°; C8-N9-C10-C11 -169°,0.0
2,H16-O1-C2-C3 65°; C6-C7-C8-N9 94°; C8-N9-C10-C11 157°,0.6
3,H16-O1-C2-C3 -58°; C6-C7-C8-N9 79°; C8-N9-C10-C11 175°,2.8
4,H16-O1-C2-C3 -59°; C6-C7-C8-N9 91°; C8-N9-C10-C11 154°,3.1

## O[C@@H]1C[C@H]2CC[C@@]2(/C=N/c2c[nH]nn2)C1

conformer,shape,relative energy (kJ/mol)
1,H16-O1-C2-C3 92°; C6-C7-C8-N9 161°; C8-N9-C10-C11 -177°; hydrogen bond O1-H···N9 1.91 Å,0.0
2,H16-O1-C2-C3 59°; C6-C7-C8-N9 2°; C8-N9-C10-C11 178°,5.9
3,H16-O1-C2-C3 -175°; C6-C7-C8-N9 7°; C8-N9-C10-C11 178°,6.0
4,H16-O1-C2-C3 -69°; C6-C7-C8-N9 5°; C8-N9-C10-C11 -178°,6.2
5,H16-O1-C2-C3 64°; C6-C7-C8-N9 142°; C8-N9-C10-C11 -177°,7.4

## O[C@@H]1C[C@H]2CC[C@@]2(/C=N\c2c[nH]nn2)C1

conformer,shape,relative energy (kJ/mol)
1,H16-O1-C2-C3 -178°; C6-C7-C8-N9 42°; C8-N9-C10-C11 -147°,0.0
2,H16-O1-C2-C3 58°; C6-C7-C8-N9 -140°; C8-N9-C10-C11 143°,0.4
3,H16-O1-C2-C3 63°; C6-C7-C8-N9 41°; C8-N9-C10-C11 -148°,1.7
4,H16-O1-C2-C3 -71°; C6-C7-C8-N9 41°; C8-N9-C10-C11 -148°,2.0
5,H16-O1-C2-C3 172°; C6-C7-C8-N9 53°; C8-N9-C10-C11 -157°,4.3

## C=C[C@@H](O/C=C/N)N(C)C

conformer,shape,relative energy (kJ/mol)
1,C1-C2-C3-O4 1°; C2-C3-O4-C5 -88°; C3-O4-C5-C6 19°; C5-C6-N7-H17 -9°; C2-C3-N8-C9 169°,0.0
2,C1-C2-C3-O4 138°; C2-C3-O4-C5 -169°; C3-O4-C5-C6 146°; C5-C6-N7-H17 14°; C2-C3-N8-C9 -53°,4.4
3,C1-C2-C3-O4 137°; C2-C3-O4-C5 -162°; C3-O4-C5-C6 -11°; C5-C6-N7-H17 9°; C2-C3-N8-C9 73°,6.8
4,C1-C2-C3-O4 109°; C2-C3-O4-C5 63°; C3-O4-C5-C6 -144°; C5-C6-N7-H17 -137°; C2-C3-N8-C9 177°,8.6